Computed electron affinities of radicals (gas phase, 298.15 K, machine-learned potential, ±2 kJ/mol)

radical: anion, electron affinity (kJ/mol)
- CC(C)C1=C[N]C=C1: CC(C)c1cc[n-]c1, 205
- N#C[C]1CCN(CN)C1: N#C[C-]1CCN(CN)C1, 132
- N#CC1CCN(C[NH])C1: N#CC1CCN(C[NH-])C1, 136